Reaction energies (calculated, gas phase, 298.15 K, ±2 kJ/mol)

| reaction | type | reaction enthalpy (kJ/mol) | Gibbs energy of reaction (kJ/mol) | log10 K |
| --- | --- | --- | --- | --- |
| CCC(=O)OCCN + chlorine, ClCl → CC(Cl)C(=O)OCCN + hydrogen chloride, Cl | chlorination of a saturated carbon | -111 | -107 | 18.8 |
| CCC(=O)OCCN + chlorine, ClCl → NCCOC(=O)CCCl + hydrogen chloride, Cl | chlorination of a saturated carbon | -116 | -111 | 19.4 |
| CCC(=O)OCCO → C=COC(=O)CC + water, O | loss of water | 38 | -11 | 1.9 |
| CCC(=O)OCCO + chlorine, ClCl → CC(Cl)C(=O)OCCO + hydrogen chloride, Cl | chlorination of a saturated carbon | -112 | -108 | 19.0 |
| CCC(=O)OCCl + water, O → propionic acid, CCC(=O)O + OCCl | hydrolysis of the C(=O)-O bond | -1 | -6 | 1.0 |
| CCC(=O)OCCl + chlorine, ClCl → CC(Cl)C(=O)OCCl + hydrogen chloride, Cl | chlorination of a saturated carbon | -111 | -107 | 18.8 |
| CCC(=O)OCF + chlorine, ClCl → O=C(CCCl)OCF + hydrogen chloride, Cl | chlorination of a saturated carbon | -113 | -112 | 19.6 |
| CCC(=O)OCF + chlorine, ClCl → CC(Cl)C(=O)OCF + hydrogen chloride, Cl | chlorination of a saturated carbon | -108 | -104 | 18.2 |
| CCC(=O)OCN + water, O → propionic acid, CCC(=O)O + NCO | hydrolysis of the C(=O)-O bond | 15 | 10 | -1.8 |
| CCC(=O)OCN + methane, C → propane, CCC + NCOC=O | exchange of groups with methane | 41 | 36 | -6.3 |
| CCC(=O)OCO + chlorine, ClCl → CCC(=O)OC(O)Cl + hydrogen chloride, Cl | chlorination of a saturated carbon | -122 | -119 | 20.9 |
| CCC(=O)OCO + water, O → propionic acid, CCC(=O)O + OCO | hydrolysis of the C(=O)-O bond | 14 | 9 | -1.5 |